Electron affinities of radicals, computed (isolated molecules, 298.15 K, ±2 kJ/mol)

{"radical": "CC(C[CH]C#N)N=[N+]=[N-]", "anion": "CC(C[CH-]C#N)N=[N+]=[N-]", "electron_affinity_kj_per_mol": 174.9}
{"radical": "CC(C[CH]C=O)C1CC1", "anion": "CC(C[CH-]C=O)C1CC1", "electron_affinity_kj_per_mol": 175.9}
{"radical": "C[C](CCCN)C(=O)O", "anion": "C[C-](CCCN)C(=O)O", "electron_affinity_kj_per_mol": 146.6}
{"radical": "CC(CCCN)C([O])=O", "anion": "CC(CCCN)C(=O)[O-]", "electron_affinity_kj_per_mol": 348.5}
{"radical": "C[C](CCCN)C(N)=O", "anion": "C[C-](CCCN)C(N)=O", "electron_affinity_kj_per_mol": 123.9}
{"radical": "CC(CCC[NH])C(N)=O", "anion": "CC(CCC[NH-])C(N)=O", "electron_affinity_kj_per_mol": 106.5}
{"radical": "CC(CCCN)C([NH])=O", "anion": "CC(CCCN)C([NH-])=O", "electron_affinity_kj_per_mol": 283.5}
{"radical": "CC(CCC[NH])C1CC1", "anion": "CC(CCC[NH-])C1CC1", "electron_affinity_kj_per_mol": 86.3}
{"radical": "CC(CCC[NH])N(C)C", "anion": "CC(CCC[NH-])N(C)C", "electron_affinity_kj_per_mol": 76.7}